**Calculated reaction enthalpies from bond strengths (gas phase, 298.15 K, bond dissociation enthalpies in kcal/mol, ±0.5 kcal/mol)**

COc1cnc(N)nc1 + hydrogen fluoride, F -> COc1cnc(F)nc1 + ammonia, N; broken C-N in COc1cnc(N)nc1 109.9, F-H in hydrogen fluoride, F 136.3; formed C-F in COc1cnc(F)nc1 129.3, N-H in ammonia, N 107.2; ΔH 246.2 - 236.5 = 9.7 kcal/mol